# Isomers (computed, gas phase, 298.15 K)

## C4H6FNO2 (±0.18 kcal/mol)

| isomer | enthalpy above the lowest of these (kcal/mol) |
| --- | --- |
| N[C@@H]1C[C@H](F)OC1=O | 0.7 |
| N[C@@H]1C[C@@H](F)OC1=O | 0.0 |

## C9H14F3NS (±0.2 kcal/mol)

| isomer | enthalpy above the lowest of these (kcal/mol) |
| --- | --- |
| FC(F)(F)N1CCCC[C@@H]2CCS[C@H]21 | 2.2 |
| FC(F)(F)N1CCCC[C@@H]2CCS[C@@H]21 | 0.0 |

## C17H22O3S (±0.3 kcal/mol)

| isomer | enthalpy above the lowest of these (kcal/mol) |
| --- | --- |
| COc1cccc(C(=O)O[C@@H]2CCC[C@H]3CCCS[C@H]32)c1 | 6.5 |
| COc1cccc(C(=O)O[C@@H]2CCC[C@@H]3CCCS[C@@H]32)c1 | 6.1 |
| COc1cccc(C(=O)O[C@@H]2CCC[C@@H]3CCCS[C@H]32)c1 | 4.3 |
| COc1cccc(C(=O)O[C@@H]2CCC[C@H]3CCCS[C@@H]32)c1 | 0.0 |

## C17H18S (±0.8 kcal/mol)

| isomer | enthalpy above the lowest of these (kcal/mol) |
| --- | --- |
| C=C[C@@H](C[C@H](C=C)c1cccs1)c1ccccc1 | 39.0 |
| CSc1cccc(/C=C\CCc2ccccc2)c1 | 17.6 |
| CSC/C=C/c1cccc(Cc2ccccc2)c1 | 17.4 |
| C1=C[C@@H](Cc2ccccc2)[C@H](c2cccs2)CC1 | 16.3 |
| c1ccc(CS[C@@H]2CCCc3ccccc32)cc1 | 0.0 |

## C6H13F2N (±0.4 kcal/mol)

| isomer | enthalpy above the lowest of these (kcal/mol) |
| --- | --- |
| CN(C)CCCC(F)F | 10.4 |
| CC[C@@H](CN)CC(F)F | 0.4 |
| CCC[C@@H](CN)C(F)F | 0.0 |

## C13H16O3S (±0.3 kcal/mol)

| isomer | enthalpy above the lowest of these (kcal/mol) |
| --- | --- |
| C=C[C@@H](Cc1ccccc1)OC(=O)C[S@](C)=O | 0.8 |
| C=C[C@@H](Cc1ccccc1)OC(=O)C[S@@](C)=O | 0.0 |

## C9H18OSi (±0.2 kcal/mol)

| isomer | enthalpy above the lowest of these (kcal/mol) |
| --- | --- |
| C=C[C@@H]([SiH3])OC/C=C\C(C)C | 2.0 |
| C=C[C@@H]([SiH3])OC/C=C/C(C)C | 0.0 |

## C6H7FO4 (±0.2 kcal/mol)

| isomer | enthalpy above the lowest of these (kcal/mol) |
| --- | --- |
| CC(=O)O[C@@H]1COC(=O)[C@@H]1F | 0.7 |
| CC(=O)O[C@@H]1COC(=O)[C@H]1F | 0.0 |